Heats of reaction (calculated, isolated molecules, 298.15 K, ±0.7 kcal/mol)

reaction                                                                                         type                                             reaction enthalpy (kcal/mol)  Gibbs energy of reaction (kcal/mol)
CN(C)c1cc(Cl)[nH]n1 + ClCl (chlorine) → CN(CCl)c1cc(Cl)[nH]n1 + Cl (hydrogen chloride)           chlorination of a saturated carbon               -33.1                         -32.4
CN(C)c1cc(Cl)[nH]n1 + O[N+](=O)[O-] (nitric acid) → CN(C)c1n[nH]c(Cl)c1[N+](=O)[O-] + O (water)  nitration of the aromatic ring with nitric acid  -23.0                         -21.0